# Geometry (calculated, gas phase, Å, at the energy minimum)

21
C7H6N4O3S
N 1.66 -1.00 -3.64
H -0.65 2.58 1.37
O 0.13 2.57 0.78
N 1.63 0.07 -2.94
N -0.26 0.19 3.29
S -1.39 0.30 2.13
C -0.53 -0.93 -0.13
C -0.54 0.25 0.58
C 0.15 1.40 0.11
H 0.20 -0.71 3.35
C 0.90 0.12 -1.77
H 1.41 2.19 -1.43
N 0.99 -2.14 -3.27
H 0.37 0.98 3.34
H -1.08 -1.79 0.24
C 0.29 -2.13 -2.17
H -0.22 -3.05 -1.92
O -2.19 -0.87 2.23
C 0.88 1.33 -1.06
C 0.20 -1.00 -1.33
O -1.94 1.62 2.24
SMILES: NS(=O)(=O)c1cc2cnnnc2cc1O

17
C7H5F3OS
O -1.07 0.75 -1.38
C 0.44 -0.36 0.86
H 0.59 -1.41 2.74
F -2.91 1.72 -2.19
C -1.82 1.00 -2.47
H 3.88 0.32 0.51
H -1.55 -0.97 1.41
F -1.08 1.69 -3.32
H -2.77 -0.07 -0.46
C -0.99 -0.45 0.64
H 3.19 -1.01 2.67
C 1.10 -0.89 1.95
C 2.88 0.02 0.79
C -1.70 0.04 -0.37
S 1.55 0.41 -0.21
C 2.50 -0.67 1.91
F -2.23 -0.11 -3.07
SMILES: FC(F)(F)O/C=C\c1cccs1

27
C7H14N2O3Si
N 0.04 -0.12 0.12
H -1.84 0.18 -0.62
H 1.80 -1.82 -1.69
H -0.78 -0.21 4.14
H -1.64 0.97 -3.73
H -0.93 -2.54 -3.98
H 1.97 -1.38 -3.40
H 2.16 -0.15 -2.14
H -1.48 1.19 3.36
C 0.15 1.63 4.64
H 1.96 2.10 5.39
H -1.04 -2.99 -2.28
O 1.41 0.12 2.34
H -0.03 1.63 -3.44
C -0.54 0.73 3.63
C -0.58 0.72 -3.71
O -0.61 0.31 1.34
H -2.28 -1.97 -3.01
C -0.81 -0.12 -0.82
H 1.99 0.95 4.07
O -0.51 2.38 5.33
N 1.49 1.48 4.76
C 0.24 0.36 2.39
H -0.29 0.45 -4.73
C -1.21 -2.18 -2.99
C 1.60 -1.04 -2.43
Si -0.22 -0.67 -2.53
SMILES: C[Si](C)(C)/C=N/OC(=O)CC(N)=O

15
C4H7N3O
C 0.62 -0.83 0.45
H 0.84 -1.03 1.50
H 1.78 0.99 0.35
H -2.16 0.55 -0.81
H -2.66 1.21 2.17
H 2.71 -0.47 0.05
N -1.17 0.29 1.52
C 1.62 0.21 -1.57
N 1.45 0.33 -2.71
O -2.42 0.92 1.29
H 0.57 -1.79 -0.07
C 1.76 0.01 -0.13
N -1.38 -0.09 -0.79
C -0.71 -0.16 0.40
H -0.84 -0.14 -1.63
SMILES: N#CCC/C(N)=N/O

15
C4H7N3O
N 0.42 2.18 2.01
H 2.30 -0.14 1.00
H 0.06 -0.42 -3.18
H -2.69 0.46 -0.11
H 1.69 0.66 -0.45
O 0.27 -0.56 -2.25
H 0.05 -1.22 1.32
C 0.35 -0.83 0.35
H -1.77 0.41 1.28
C -0.86 -0.31 -0.36
C 1.41 0.26 0.52
H 0.78 -1.64 -0.23
N -1.98 -0.04 0.40
C 0.90 1.35 1.35
N -0.93 -0.14 -1.63
SMILES: N#CCC/C(N)=N\O